**Isomers of C11H20O3, calculated (isolated molecules, 298.15 K, from a machine-learned potential, ±1 kJ/mol)**

| isomer | ΔH relative to the lowest isomer listed (kJ/mol) |
| --- | --- |
| COC[C@@H](C)[C@H]1CCC[C@H]1C(=O)OC | 9.1 |
| COC[C@@H](C)[C@H]1CCC[C@@H]1C(=O)OC | 7.0 |
| COC[C@@H](C)[C@@H]1CCC[C@H]1C(=O)OC | 0.0 |
| COC[C@@H](C)[C@@H]1CCC[C@@H]1C(=O)OC | 9.5 |